Calculated vibrations (isolated molecules, harmonic)

CSN1CCN(Br)CC1, C5H11BrN2S:

Frequencies (harmonic, cm-1): 63, 90, 162, 164, 201, 233, 270, 274, 335, 379, 423, 483, 492, 685, 702, 730, 865, 881, 946, 957, 964, 979, 1055, 1084, 1087, 1147, 1149, 1215, 1222, 1293, 1304, 1324, 1342, 1354, 1377, 1392, 1410, 1469, 1488, 1489, 1493, 1500, 1509, 2979, 2980, 3001, 3002, 3042, 3106, 3108, 3110, 3112, 3134, 3136
Zero-point energy: 435 kJ/mol
Entropy at 298.15 K (vibrations below 60 cm^-1 counted as 60): 417.9 J/(mol K)
Rotational constants (GHz): 3.570, 0.366, 0.354

CCc1nnc(C(=O)NC(=O)[C@@]2(Cl)[C@H](C=O)CN[C@@H]2P(C)C)[nH]1, C13H19ClN5O3P:

Frequencies (harmonic, cm-1): 11, 20, 32, 37, 44, 51, 51, 86, 100, 114, 121, 139, 154, 169, 173, 186, 202, 214, 217, 223, 232, 245, 257, 272, 277, 316, 331, 368, 369, 410, 424, 480, 537, 599, 609, 631, 647, 662, 680, 691, 709, 722, 732, 744, 755, 790, 799, 817, 831, 845, 867, 888, 922, 930, 950, 970, 984, 991, 1009, 1024, 1031, 1049, 1072, 1076, 1093, 1096, 1107, 1119, 1143, 1161, 1206, 1217, 1246, 1261, 1287, 1297, 1317, 1323, 1332, 1346, 1355, 1359, 1421, 1421, 1439, 1469, 1472, 1477, 1483, 1485, 1488, 1493, 1510, 1512, 1520, 1521, 1544, 1596, 1750, 1780, 1812, 2933, 3025, 3028, 3030, 3044, 3046, 3056, 3072, 3112, 3116, 3118, 3126, 3132, 3132, 3136, 3137, 3502, 3525, 3650
Zero-point energy: 863 kJ/mol
Entropy at 298.15 K (vibrations below 60 cm^-1 counted as 60): 702.8 J/(mol K)
Rotational constants (GHz): 0.384, 0.117, 0.104

COC[P@@](C)[C@@H]1CCCO[C@@H]1OC(F)(F)F, C9H16F3O3P:

Frequencies (harmonic, cm-1): 22, 27, 51, 70, 76, 89, 109, 115, 159, 198, 209, 230, 235, 261, 277, 315, 328, 331, 367, 400, 455, 489, 506, 545, 594, 632, 683, 694, 707, 741, 786, 848, 865, 885, 891, 911, 936, 945, 967, 982, 1001, 1068, 1080, 1114, 1136, 1152, 1159, 1184, 1194, 1204, 1218, 1242, 1245, 1265, 1288, 1309, 1310, 1318, 1333, 1346, 1361, 1385, 1393, 1418, 1433, 1470, 1473, 1476, 1484, 1497, 1499, 1503, 1514, 1518, 2958, 2982, 2986, 2997, 3015, 3024, 3028, 3050, 3054, 3063, 3100, 3105, 3118, 3127, 3139, 3142
Zero-point energy: 672 kJ/mol
Entropy at 298.15 K (vibrations below 60 cm^-1 counted as 60): 561.5 J/(mol K)
Rotational constants (GHz): 0.512, 0.387, 0.247